Bond dissociation enthalpies (computed, gas phase, 298.15 K, ±0.5 kcal/mol)

CCC1CCC(C(C)=O)CC1:

bond  radicals formed                                bond dissociation enthalpy (kcal/mol)
C-C   CCC1CC[CH]CC1 + acetyl radical, C[C]=O         82.3
C-C   CCC1CCC([C]=O)CC1 + methyl radical, [CH3]      83.7
C-C   ethyl radical, [CH2]C + CC(=O)C1CC[CH]CC1      87.8
C-H   CCC1CC[C](C(C)=O)CC1 + hydrogen atom, [H]      88.7
C-C   methyl radical, [CH3] + [CH2]C1CCC(C(C)=O)CC1  89.3
C-H   [CH2]C(=O)C1CCC(CC)CC1 + hydrogen atom, [H]    95.9
C-H   CC[C]1CCC(C(C)=O)CC1 + hydrogen atom, [H]      97.5
C-H   C[CH]C1CCC(C(C)=O)CC1 + hydrogen atom, [H]     98.5
C-H   CCC1[CH]CC(C(C)=O)CC1 + hydrogen atom, [H]     98.8
C-H   CCC1C[CH]C(C(C)=O)CC1 + hydrogen atom, [H]     99.3
C-H   [CH2]CC1CCC(C(C)=O)CC1 + hydrogen atom, [H]    100.8

CCC1CCC(C2CC2)CC1:

bond  radicals formed                               bond dissociation enthalpy (kcal/mol)
C-C   ethyl radical, [CH2]C + [CH]1CCC(C2CC2)CC1    87.8
C-C   methyl radical, [CH3] + [CH2]C1CCC(C2CC2)CC1  89.4
C-H   CCC1CC[C](C2CC2)CC1 + hydrogen atom, [H]      96.3
C-H   CC[C]1CCC(C2CC2)CC1 + hydrogen atom, [H]      97.4
C-C   CCC1CC[CH]CC1 + [CH]1CC1                      98.4
C-H   C[CH]C1CCC(C2CC2)CC1 + hydrogen atom, [H]     98.6
C-H   CCC1[CH]CC(C2CC2)CC1 + hydrogen atom, [H]     98.9
C-H   CCC1C[CH]C(C2CC2)CC1 + hydrogen atom, [H]     99.2
C-H   [CH2]CC1CCC(C2CC2)CC1 + hydrogen atom, [H]    100.9
C-H   CCC1CCC([C]2CC2)CC1 + hydrogen atom, [H]      106.5
C-H   CCC1CCC(C2[CH]C2)CC1 + hydrogen atom, [H]     108.7

CCC1CCC(CCl)CC1:

bond  radicals formed                             bond dissociation enthalpy (kcal/mol)
C-Cl  [CH2]C1CCC(CC)CC1 + chlorine atom, [Cl]     85.4
C-C   ethyl radical, [CH2]C + ClCC1CC[CH]CC1      87.9
C-C   CCC1CC[CH]CC1 + [CH2]Cl                     88.7
C-C   methyl radical, [CH3] + [CH2]C1CCC(CCl)CC1  89.5
C-H   CCC1CC[C](CCl)CC1 + hydrogen atom, [H]      95.5
C-H   CC[C]1CCC(CCl)CC1 + hydrogen atom, [H]      97.4
C-H   CCC1CCC([CH]Cl)CC1 + hydrogen atom, [H]     97.8
C-H   C[CH]C1CCC(CCl)CC1 + hydrogen atom, [H]     98.7
C-H   CCC1[CH]CC(CCl)CC1 + hydrogen atom, [H]     99.1
C-H   CCC1C[CH]C(CCl)CC1 + hydrogen atom, [H]     99.3
C-H   [CH2]CC1CCC(CCl)CC1 + hydrogen atom, [H]    101.2

CCC1CCC(CN)CC1:

bond  radicals formed                            bond dissociation enthalpy (kcal/mol)
C-C   CCC1CC[CH]CC1 + [CH2]N                     81.5
C-N   [CH2]C1CCC(CC)CC1 + amino radical, [NH2]   85.4
C-C   ethyl radical, [CH2]C + NCC1CC[CH]CC1      87.8
C-C   methyl radical, [CH3] + [CH2]C1CCC(CN)CC1  89.4
C-H   CCC1CCC([CH]N)CC1 + hydrogen atom, [H]     92.2
C-H   CC[C]1CCC(CN)CC1 + hydrogen atom, [H]      97.4
C-H   CCC1CC[C](CN)CC1 + hydrogen atom, [H]      97.7
C-H   C[CH]C1CCC(CN)CC1 + hydrogen atom, [H]     98.7
C-H   CCC1[CH]CC(CN)CC1 + hydrogen atom, [H]     98.9
N-H   CCC1CCC(C[NH])CC1 + hydrogen atom, [H]     99.1
C-H   CCC1C[CH]C(CN)CC1 + hydrogen atom, [H]     99.1
C-H   [CH2]CC1CCC(CN)CC1 + hydrogen atom, [H]    100.9

CCC1CCC(OC(C)=O)CC1:

bond  radicals formed                                 bond dissociation enthalpy (kcal/mol)
C-C   ethyl radical, [CH2]C + CC(=O)OC1CC[CH]CC1      88.0
C-C   methyl radical, [CH3] + [CH2]C1CCC(OC(C)=O)CC1  89.3
C-O   CCC1CC[CH]CC1 + CC([O])=O                       91.1
C-C   CCC1CCC(O[C]=O)CC1 + methyl radical, [CH3]      93.6
C-H   CC[C]1CCC(OC(C)=O)CC1 + hydrogen atom, [H]      97.6
C-H   [CH2]C(=O)OC1CCC(CC)CC1 + hydrogen atom, [H]    98.5
C-H   C[CH]C1CCC(OC(C)=O)CC1 + hydrogen atom, [H]     98.7
C-H   CCC1[CH]CC(OC(C)=O)CC1 + hydrogen atom, [H]     99.1
C-H   CCC1CC[C](OC(C)=O)CC1 + hydrogen atom, [H]      99.6
C-H   CCC1C[CH]C(OC(C)=O)CC1 + hydrogen atom, [H]     100.5
C-O   CCC1CCC([O])CC1 + acetyl radical, C[C]=O        100.7
C-H   [CH2]CC1CCC(OC(C)=O)CC1 + hydrogen atom, [H]    101.0

CCC1CCC(S(C)(=O)=O)CC1:

bond  radicals formed                                    bond dissociation enthalpy (kcal/mol)
C-S   CCC1CCC([S](=O)=O)CC1 + methyl radical, [CH3]      70.9
C-S   CCC1CC[CH]CC1 + C[S](=O)=O                         72.6
C-C   ethyl radical, [CH2]C + CS(=O)(=O)C1CC[CH]CC1      88.2
C-C   methyl radical, [CH3] + [CH2]C1CCC(S(C)(=O)=O)CC1  89.3
C-H   CCC1CC[C](S(C)(=O)=O)CC1 + hydrogen atom, [H]      97.5
C-H   CC[C]1CCC(S(C)(=O)=O)CC1 + hydrogen atom, [H]      97.6
C-H   C[CH]C1CCC(S(C)(=O)=O)CC1 + hydrogen atom, [H]     98.7
C-H   CCC1[CH]CC(S(C)(=O)=O)CC1 + hydrogen atom, [H]     99.2
C-H   CCC1C[CH]C(S(C)(=O)=O)CC1 + hydrogen atom, [H]     99.3
C-H   [CH2]CC1CCC(S(C)(=O)=O)CC1 + hydrogen atom, [H]    101.0
C-H   [CH2]S(=O)(=O)C1CCC(CC)CC1 + hydrogen atom, [H]    104.2

CCC1CCC(S)CC1:

bond  radicals formed                           bond dissociation enthalpy (kcal/mol)
C-S   CCC1CC[CH]CC1 + sulfanyl radical, [SH]    75.2
S-H   CCC1CCC([S])CC1 + hydrogen atom, [H]      87.7
C-C   ethyl radical, [CH2]C + SC1CC[CH]CC1      87.9
C-C   methyl radical, [CH3] + [CH2]C1CCC(S)CC1  89.5
C-H   CCC1CC[C](S)CC1 + hydrogen atom, [H]      93.3
C-H   CC[C]1CCC(S)CC1 + hydrogen atom, [H]      97.5
C-H   C[CH]C1CCC(S)CC1 + hydrogen atom, [H]     98.7
C-H   CCC1[CH]CC(S)CC1 + hydrogen atom, [H]     98.9
C-H   CCC1C[CH]C(S)CC1 + hydrogen atom, [H]     100.3
C-H   [CH2]CC1CCC(S)CC1 + hydrogen atom, [H]    100.9

ethylcyclohexane, CCC1CCCCC1:

bond  radicals formed                        bond dissociation enthalpy (kcal/mol)
C-C   ethyl radical, [CH2]C + [CH]1CCCCC1    87.7
C-C   methyl radical, [CH3] + [CH2]C1CCCCC1  89.0
C-H   CC[C]1CCCCC1 + hydrogen atom, [H]      97.3
C-H   C[CH]C1CCCCC1 + hydrogen atom, [H]     98.6
C-H   CCC1C[CH]CCC1 + hydrogen atom, [H]     98.9
C-H   CCC1[CH]CCCC1 + hydrogen atom, [H]     99.0
C-H   CCC1CC[CH]CC1 + hydrogen atom, [H]     99.0
C-H   [CH2]CC1CCCCC1 + hydrogen atom, [H]    101.2